Calculated positions (Å), displacements from the relaxed shape (Å), forces (kcal/mol/Å, ±0.2) and work on the way back, half of force times distance (kcal/mol), a distorted molecule. Atoms in the order of the SMILES, hydrogens last

## N#Cc1ccc(CC(=S)c2ccc(N)cc2)cc1

{"atoms": ["N", "C", "C", "C", "C", "C", "C", "C", "S", "C", "C", "C", "C", "N", "C", "C", "C", "C", "H", "H", "H", "H", "H", "H", "H", "H", "H", "H", "H", "H"],
 "positions": [[2.558, -5.468, -1.095], [1.822, -4.583, -1.331], [1.15, -3.377, -1.401], [-0.264, -3.281, -1.157], [-0.888, -2.128, -1.236], [-0.35, -0.916, -1.684], [-1.2, 0.326, -1.906], [-0.474, 1.658, -1.408], [0.08, 2.504, -2.465], [-0.357, 1.744, 0.106], [0.093, 2.871, 0.601], [0.199, 3.077, 1.97], [-0.263, 2.114, 2.812], [-0.193, 2.375, 4.251], [-0.834, 1.01, 2.388], [-0.923, 0.79, 0.943], [1.021, -1.011, -2.064], [1.715, -2.114, -1.938], [-0.653, -4.159, -0.757], [-1.967, -2.139, -0.928], [-2.096, 0.107, -1.413], [-1.365, 0.422, -2.936], [0.612, 3.608, -0.033], [0.735, 4.047, 2.426], [0.409, 3.057, 4.603], [-0.193, 1.434, 4.791], [-1.281, 0.211, 3.011], [-1.32, -0.092, 0.632], [1.453, -0.137, -2.397], [2.785, -2.168, -2.262]],
 "displacements": [[0.009, -0.014, 0.042], [-0.104, -0.096, -0.064], [-0.001, -0.087, 0.023], [-0.061, 0.008, -0.07], [0.054, -0.004, 0.0], [0.005, 0.039, 0.033], [-0.017, 0.028, -0.008], [0.022, 0.11, -0.02], [-0.057, -0.094, 0.01], [0.063, 0.003, 0.044], [-0.054, -0.034, -0.007], [-0.027, -0.018, -0.001], [-0.01, -0.006, -0.046], [0.024, 0.044, 0.03], [-0.013, 0.052, 0.06], [-0.018, 0.012, -0.016], [0.022, -0.04, -0.007], [-0.036, 0.014, -0.024], [0.009, 0.031, -0.047], [0.025, -0.014, 0.044], [0.047, -0.061, -0.018], [0.017, -0.021, 0.023], [0.087, -0.052, 0.033], [0.075, 0.042, 0.06], [-0.038, 0.046, 0.056], [0.07, -0.077, -0.008], [-0.079, 0.016, 0.015], [0.021, 0.047, 0.038], [-0.012, -0.066, 0.036], [-0.013, -0.031, -0.085]],
 "forces": [[-25.8, 17.6, -13.2], [55.3, -40.6, 22.4], [-57.0, 99.5, -42.8], [115.0, -58.6, 6.8], [-95.3, 81.0, 4.9], [26.1, -24.2, -10.9], [52.4, -0.7, 37.7], [-93.5, -180.1, 144.6], [87.0, 141.8, -143.8], [-56.5, -63.5, -73.5], [74.1, 101.2, 47.7], [38.7, 70.8, -7.7], [30.6, 69.5, 123.4], [-40.4, -100.1, -21.4], [-53.2, -101.8, -93.9], [34.7, 54.5, 83.1], [-85.2, 47.1, 17.8], [72.6, -131.3, 17.2], [-29.9, -26.9, 10.3], [22.2, 3.7, -8.7], [-36.7, 4.0, 17.4], [-7.2, 6.5, -33.2], [-15.9, -8.3, 1.0], [-32.4, -53.6, -28.3], [27.0, 20.0, 5.5], [4.7, 61.1, -25.4], [11.8, 19.5, -3.2], [-25.1, -50.7, -22.9], [26.4, 37.8, -20.4], [-24.4, 4.8, 9.3]],
 "work": [[0.5], [1.6], [4.8], [4.0], [2.7], [0.6], [0.6], [12.4], [9.9], [3.5], [3.9], [1.2], [3.2], [3.0], [5.1], [0.7], [1.9], [2.4], [0.8], [-0.1], [1.1], [0.5], [0.5], [3.2], [-0.1], [2.1], [0.3], [1.9], [1.8], [0.3]]}

Sum of the work: 74.3 kcal/mol. Energy above the relaxed shape: 72.0 kcal/mol